# Fish cut from gold, Au48, computed

Root-mean-square spreads of the atoms along three axes (Å): as cut 6.0 × 2.4 × 1.6, relaxed 3.8 × 2.2 × 2.0

Energy released: 20.5 eV, error not measured

---

# Snake cut from zinc sulfide, Zn10S10

Root-mean-square spreads of the atoms along three axes (Å): as cut 6.4 × 1.7 × 1.2, relaxed 2.7 × 1.8 × 1.5

Energy released: 15.2 eV, ±2%

As cut (Å):
S -1.36 -1.33 1.35
Zn -0.01 0.02 -0.04
S 1.36 1.32 1.34
Zn 2.68 2.69 0.01
S 4.02 4.04 1.31
Zn 5.36 2.68 2.68
S 6.73 1.39 1.32
Zn 8.09 -0.02 2.66
S 9.41 -1.35 1.36
Zn 10.74 -2.71 2.69
Zn 10.78 -0.01 -0.02
S 12.12 -4.01 1.32
Zn 13.46 -2.69 0.01
S 14.80 -4.03 -1.32
S 14.83 -1.33 1.37
Zn 16.14 -5.39 0.03
Zn 16.11 -2.68 2.67
S 17.51 -4.07 1.34
S 17.50 -1.35 -1.32
Zn 18.82 -2.68 -0.03

Relaxed (Å):
S 4.79 0.43 -0.21
Zn 6.35 -0.64 0.83
S 7.07 -1.57 2.75
Zn 8.25 0.25 3.29
S 8.29 2.40 3.66
Zn 9.29 2.56 1.78
S 10.07 2.64 -0.23
Zn 9.85 0.42 -0.59
S 8.29 -1.18 -0.61
Zn 8.97 -2.14 1.52
Zn 9.37 -3.07 -1.62
S 10.18 -4.11 1.64
Zn 11.09 -4.33 -0.54
S 13.19 -4.82 -1.03
S 10.55 -0.57 2.69
Zn 13.71 -3.39 0.43
Zn 11.60 -2.65 2.55
S 13.73 -1.96 2.07
S 12.12 0.56 -0.81
Zn 12.31 -0.32 1.20